Heats of reaction (calculated, gas phase, 298.15 K, machine-learned potential, ±0.04 eV)

reaction	type	reaction enthalpy (eV)	ΔG (eV)
O=S(=O)(NC1CCSC1)c1ccccc1 + O[N+](=O)[O-] → O=[N+]([O-])c1cccc(S(=O)(=O)NC2CCSC2)c1 + O	nitration of the aromatic ring with nitric acid	-1.203	-1.143
O=S(=O)(NC1CCc2[nH]ccc21)C1CC1 + O[N+](=O)[O-] → O=[N+]([O-])c1c[nH]c2c1C(NS(=O)(=O)C1CC1)CC2 + O	nitration of the aromatic ring with nitric acid	-1.400	-1.350